# Calculated conformers (isolated molecules, atoms numbered as in the SMILES, hydrogens last, ±0.4 kJ/mol)

## C=C[C@H]1[C@H](F)N1/C=N/O

conformer	shape	ΔE (kJ/mol)
1	C1-C2-C3-C4 154°; C4-N6-C7-N8 -35°; C7-N8-O9-H16 178°	0.0
2	C1-C2-C3-C4 -75°; C4-N6-C7-N8 -109°; C7-N8-O9-H16 -180°	4.3
3	C1-C2-C3-C4 -11°; C4-N6-C7-N8 -33°; C7-N8-O9-H16 178°	7.3
4	C1-C2-C3-C4 39°; C4-N6-C7-N8 121°; C7-N8-O9-H16 -179°	9.7

## C=C[C@H]1[C@H](F)N1/C=N\O

conformer	shape	ΔE (kJ/mol)
1	C1-C2-C3-C4 155°; C4-N6-C7-N8 -58°; C7-N8-O9-H16 -178°	0.0
2	C1-C2-C3-C4 27°; C4-N6-C7-N8 -60°; C7-N8-O9-H16 -178°	9.0
3	C1-C2-C3-C4 -123°; C4-N6-C7-N8 165°; C7-N8-O9-H16 13°	24.0
4	C1-C2-C3-C4 36°; C4-N6-C7-N8 -161°; C7-N8-O9-H16 3°	24.3
5	C1-C2-C3-C4 30°; C4-N6-C7-N8 -160°; C7-N8-O9-H16 -14°	25.8